Calculated reaction thermochemistry (isolated molecules, 298.15 K, ±3 kJ/mol):

reaction                                                                                              reaction enthalpy (kJ/mol)  Gibbs energy of reaction (kJ/mol)  log10 K
COC(=O)C(O)C(O)CCc1ccccc1 → COC(=O)C(=O)C(O)CCc1ccccc1 + hydrogen ([H][H])                            98.6                        60.9                               -10.7
COC(=O)C(O)C(O)CCc1ccccc1 + chlorine (ClCl) → COC(=O)C(O)C(O)CCc1ccc(Cl)cc1 + hydrogen chloride (Cl)  -121.8                      -118.6                             20.8
N#CC(Cc1ccncc1)C(N)=O + chlorine (ClCl) → N#CC(C(N)=O)C(Cl)c1ccncc1 + hydrogen chloride (Cl)          -111.7                      -108.5                             19.0
N#CC(Cc1ccncc1)C(N)=O + water (O) → NC(=O)C(Cc1ccncc1)C(N)=O                                          -86.1                       -39.4                              6.9
CS(=O)(=O)CC(O)CCO → CS(=O)(=O)CC=CCO + water (O)                                                     50.1                        4.9                                -0.8
CS(=O)(=O)CC(O)CCO → CS(=O)(=O)CC(=O)CCO + hydrogen ([H][H])                                          67.6                        33.8                               -5.9
C=Cn1cnnc1C + 1,3-butadiene (C=CC=C) → Cc1nncn1C1CC=CCC1                                              -167.8                      -103.8                             18.2
C=Cn1cnnc1C + hydrogen ([H][H]) → CCn1cnnc1C                                                          -125.2                      -89.7                              15.7
C#Cc1cnc(C(C)=O)cc1C=O + chlorine (ClCl) → C#Cc1cnc(C(C)=O)c(Cl)c1C=O + hydrogen chloride (Cl)        -78.1                       -76.0                              13.3
C#Cc1cnc(C(C)=O)cc1C=O + water (O) → C#Cc1cnc(C(C)(O)O)cc1C=O                                         -19.2                       31.0                               -5.4
CN1CCN(O)CC1 + chlorine (ClCl) → CN1CCN(O)CC1Cl + hydrogen chloride (Cl)                              -143.2                      -141.2                             24.7
CN1CCN(O)CC1 + chlorine (ClCl) → ON1CCN(CCl)CC1 + hydrogen chloride (Cl)                              -141.8                      -140.2                             24.6
C=CCCC(C)OC(=O)CCc1ccccc1 + chlorine (ClCl) → C=CCCC(C)OC(=O)C(Cl)Cc1ccccc1 + hydrogen chloride (Cl)  -107.4                      -108.2                             18.9
C=CCCC(C)OC(=O)CCc1ccccc1 + bromine (BrBr) → CC(CCC(Br)CBr)OC(=O)CCc1ccccc1                           -123.7                      -71.1                              12.4
COC(=O)c1ccc2nc(OC(C)=O)[nH]c2c1 + water (O) → acetic acid (CC(=O)O) + COC(=O)c1ccc2nc(O)[nH]c2c1     -22.7                       -29.2                              5.1
COC(=O)c1ccc2nc(OC(C)=O)[nH]c2c1 + water (O) → CC(=O)Oc1nc2ccc(C(=O)O)cc2[nH]1 + methanol (CO)        20.2                        15.0                               -2.6
FN1CCC(Cc2ccccc2)C1 + nitric acid (O[N+](=O)[O-]) → O=[N+]([O-])c1ccc(CC2CCN(F)C2)cc1 + water (O)     -129.0                      -122.3                             21.4
FN1CCC(Cc2ccccc2)C1 + chlorine (ClCl) → FN1CCC(Cc2ccc(Cl)cc2)C1 + hydrogen chloride (Cl)              -123.1                      -120.5                             21.1
Cc1ccc(C2CCN2)cc1 + chlorine (ClCl) → Cc1ccc(C2NCC2Cl)cc1 + hydrogen chloride (Cl)                    -122.2                      -120.0                             21.0
Cc1ccc(C2CCN2)cc1 + nitric acid (O[N+](=O)[O-]) → Cc1ccc(C2CCN2)cc1[N+](=O)[O-] + water (O)           -123.4                      -113.7                             19.9
N#CNc1nnno1 + water (O) → NC(=O)Nc1nnno1                                                              -168.7                      -118.7                             20.8